# Conformers, computed (isolated molecules, atoms numbered as in the SMILES, hydrogens last, from a machine-learned potential, ±0.1 kcal/mol)

## COC(=O)CCc1cccc(C=O)c1

conformer: shape | ΔE (kcal/mol)
- 1: C1-O2-C3-O4 -1°; O2-C3-C5-C6 153°; C3-C5-C6-C7 -69°; C5-C6-C7-C8 95°; C10-C11-C12-O13 -180° | 0.00
- 2: C1-O2-C3-O4 1°; O2-C3-C5-C6 -156°; C3-C5-C6-C7 69°; C5-C6-C7-C8 83°; C10-C11-C12-O13 0° | 0.06
- 3: C1-O2-C3-O4 3°; O2-C3-C5-C6 53°; C3-C5-C6-C7 57°; C5-C6-C7-C8 82°; C10-C11-C12-O13 -178° | 0.69
- 4: C1-O2-C3-O4 0°; O2-C3-C5-C6 178°; C3-C5-C6-C7 178°; C5-C6-C7-C8 -87°; C10-C11-C12-O13 179° | 0.87
- 5: C1-O2-C3-O4 0°; O2-C3-C5-C6 -179°; C3-C5-C6-C7 179°; C5-C6-C7-C8 -86°; C10-C11-C12-O13 0° | 0.99

## C=CCCCCCC=O

- 1: C1-C2-C3-C4 117°; C2-C3-C4-C5 178°; C3-C4-C5-C6 -180°; C4-C5-C6-C7 180°; C5-C6-C7-C8 73° | 0.00
- 2: C1-C2-C3-C4 -120°; C2-C3-C4-C5 65°; C3-C4-C5-C6 178°; C4-C5-C6-C7 180°; C5-C6-C7-C8 179° | 0.00
- 3: C1-C2-C3-C4 -121°; C2-C3-C4-C5 64°; C3-C4-C5-C6 178°; C4-C5-C6-C7 178°; C5-C6-C7-C8 -73° | 0.08
- 4: C1-C2-C3-C4 119°; C2-C3-C4-C5 174°; C3-C4-C5-C6 64°; C4-C5-C6-C7 175°; C5-C6-C7-C8 -73° | 0.58
- 5: C1-C2-C3-C4 -117°; C2-C3-C4-C5 -179°; C3-C4-C5-C6 -175°; C4-C5-C6-C7 -64°; C5-C6-C7-C8 -176° | 0.59

## C#Cc1nccnc1O[C@@H]1CC[C@H](C(=O)OC)O1

- 1: N7-C8-O9-C10 22°; C8-O9-C10-C11 180°; C12-C13-C14-O15 56°; C13-C14-O16-C17 -179° | 0.00
- 2: N7-C8-O9-C10 22°; C8-O9-C10-C11 179°; C12-C13-C14-O15 -125°; C13-C14-O16-C17 -180° | 0.87
- 3: N7-C8-O9-C10 21°; C8-O9-C10-C11 179°; C12-C13-C14-O15 -119°; C13-C14-O16-C17 -179° | 0.87
- 4: N7-C8-O9-C10 -1°; C8-O9-C10-C11 -83°; C12-C13-C14-O15 39°; C13-C14-O16-C17 -178° | 2.96

## CS(=O)(=O)C(=O)C(=O)CCO

- 1: C1-S2-C5-O6 -7°; S2-C5-C7-O8 -141°; C5-C7-C9-C10 73°; C7-C9-C10-O11 -51°; C9-C10-O11-H19 -64°; hydrogen bond O11-H···O4 1.99 Å | 0.00
- 2: C1-S2-C5-O6 22°; S2-C5-C7-O8 -51°; C5-C7-C9-C10 -80°; C7-C9-C10-O11 59°; C9-C10-O11-H19 -98°; hydrogen bond O11-H···O4 2.00 Å | 0.09
- 3: C1-S2-C5-O6 82°; S2-C5-C7-O8 71°; C5-C7-C9-C10 60°; C7-C9-C10-O11 -61°; C9-C10-O11-H19 150° | 0.72
- 4: C1-S2-C5-O6 4°; S2-C5-C7-O8 165°; C5-C7-C9-C10 179°; C7-C9-C10-O11 64°; C9-C10-O11-H19 -71°; hydrogen bond O11-H···O8 2.26 Å | 1.21

## CN(CO)c1cc(CO)ncc1C[C@@](C)(O)C(F)F

- 1: C1-N2-C3-O4 78°; N2-C3-O4-H25 57°; C1-N2-C5-C6 15°; C6-C7-C8-O9 -178°; C7-C8-O9-H29 -2°; hydrogen bond O4-H···O16 2.09 Å; hydrogen bond O9-H···N10 1.98 Å | 0.00
- 2: C1-N2-C3-O4 178°; N2-C3-O4-H25 -52°; C1-N2-C5-C6 84°; C6-C7-C8-O9 -176°; C7-C8-O9-H29 -5°; hydrogen bond O4-H···O16 2.11 Å; hydrogen bond O9-H···N10 1.99 Å | 0.95
- 3: C1-N2-C3-O4 -58°; N2-C3-O4-H25 86°; C1-N2-C5-C6 101°; C6-C7-C8-O9 -177°; C7-C8-O9-H29 -3°; hydrogen bond O9-H···N10 1.98 Å | 3.20
- 4: C1-N2-C3-O4 178°; N2-C3-O4-H25 -54°; C1-N2-C5-C6 78°; C6-C7-C8-O9 -6°; C7-C8-O9-H29 176°; hydrogen bond O4-H···O16 2.07 Å | 3.57
- 5: C1-N2-C3-O4 62°; N2-C3-O4-H25 73°; C1-N2-C5-C6 -29°; C6-C7-C8-O9 -176°; C7-C8-O9-H29 -4°; hydrogen bond O9-H···N10 1.97 Å | 6.36

## CCCNCCc1ccccc1

- 1: C1-C2-C3-N4 -63°; C2-C3-N4-C5 -178°; C3-N4-C5-C6 -176°; N4-C5-C6-C7 62°; C5-C6-C7-C8 79° | 0.00
- 2: C1-C2-C3-N4 175°; C2-C3-N4-C5 74°; C3-N4-C5-C6 172°; N4-C5-C6-C7 -63°; C5-C6-C7-C8 101° | 0.77
- 3: C1-C2-C3-N4 -176°; C2-C3-N4-C5 -66°; C3-N4-C5-C6 -180°; N4-C5-C6-C7 -64°; C5-C6-C7-C8 100° | 1.08
- 4: C1-C2-C3-N4 -179°; C2-C3-N4-C5 178°; C3-N4-C5-C6 -176°; N4-C5-C6-C7 -179°; C5-C6-C7-C8 -82° | 1.09
- 5: C1-C2-C3-N4 62°; C2-C3-N4-C5 178°; C3-N4-C5-C6 -179°; N4-C5-C6-C7 -179°; C5-C6-C7-C8 87° | 1.25